Computed reaction enthalpies from bond strengths (gas phase, 298.15 K, bond dissociation enthalpies in kJ/mol, machine-learned potential, ±2 kJ/mol)

CC(CN)Cc1ccccc1 + BrBr (bromine) -> CC(CN)CBr + Brc1ccccc1 (bromobenzene): ΔH -21.5 kJ/mol
  broken: C-C in CC(CN)Cc1ccccc1 432.3, Br-Br in BrBr (bromine) 192.5
  formed: C-Br in CC(CN)CBr 303.0, C-Br in Brc1ccccc1 (bromobenzene) 343.3